Geometry (calculated, gas phase, Å, at the energy minimum)

O=C(O)[C@H]1CCS[C@]23CCC[C@@H]2CC[C@H]13, C12H18O2S:

33
C12H18O2S
O 2.64 1.40 1.79
C 2.00 0.38 1.91
O 2.60 -0.83 2.00
C 0.49 0.27 1.99
C -0.14 1.66 2.03
C -0.09 2.38 0.68
S -1.01 1.49 -0.59
C -0.07 -0.08 -0.54
C 1.15 0.02 -1.45
C 0.54 -0.12 -2.88
C -0.88 -0.73 -2.70
C -0.88 -1.16 -1.25
C -2.08 -1.39 -0.34
C -1.50 -1.13 1.08
C -0.04 -0.64 0.88
H 3.55 -0.66 1.95
H 0.30 -0.23 2.94
H 0.38 2.27 2.77
H -1.18 1.57 2.34
H 0.94 2.53 0.36
H -0.56 3.35 0.75
H 1.72 0.94 -1.33
H 1.82 -0.82 -1.24
H 0.48 0.86 -3.36
H 1.17 -0.75 -3.50
H -1.65 0.03 -2.88
H -1.07 -1.55 -3.39
H -0.25 -2.06 -1.18
H -2.88 -0.68 -0.56
H -2.50 -2.39 -0.44
H -2.09 -0.38 1.60
H -1.51 -2.03 1.70
H 0.61 -1.52 0.84

Rotational constants (GHz): 0.845, 0.466, 0.457

O=C(O)[C@H]1CCS[C@]23CCC[C@@H]2CC[C@@H]13, C12H18O2S:

33
C12H18O2S
O 2.50 -1.17 -0.60
C 2.14 -0.50 -1.53
O 2.61 -0.69 -2.78
C 1.15 0.64 -1.49
C -0.06 0.34 -2.42
C -1.31 1.13 -2.02
S -2.06 0.66 -0.40
C -0.52 -0.04 0.33
C -0.64 -1.57 0.16
C -1.65 -1.93 1.30
C -1.65 -0.74 2.32
C -0.40 -0.01 1.86
C 0.27 1.30 2.21
C 1.40 1.27 1.15
C 0.59 0.94 -0.11
H 3.23 -1.43 -2.73
H 1.68 1.52 -1.87
H 0.20 0.59 -3.44
H -0.28 -0.72 -2.40
H -2.09 0.95 -2.76
H -1.10 2.20 -2.02
H -1.02 -1.88 -0.81
H 0.33 -2.05 0.32
H -2.64 -2.08 0.89
H -1.35 -2.85 1.79
H -2.54 -0.12 2.20
H -1.60 -1.08 3.35
H 0.41 -0.74 2.04
H 0.65 1.33 3.23
H -0.38 2.16 2.05
H 1.93 2.22 1.05
H 2.13 0.50 1.40
H 0.05 1.87 -0.27

Rotational constants (GHz): 0.808, 0.489, 0.428

CCOC[Si](C)(C)[C@H]1CC[C@H](C)[C@@H]2c3ncncc3[C@@H]21, C16H26N2OSi:

46
C16H26N2OSi
C -0.65 -0.25 5.29
C 0.49 -0.85 4.51
O 0.57 -0.20 3.26
C 1.62 -0.71 2.45
Si 1.72 0.27 0.84
C 1.94 2.08 1.25
C 3.19 -0.38 -0.11
C 0.16 0.03 -0.18
C -1.11 0.60 0.47
C -2.33 0.30 -0.39
C -2.29 1.08 -1.69
C -3.47 0.76 -2.60
C -0.97 0.89 -2.43
C -0.64 -0.36 -3.23
N -1.15 -1.09 -4.21
C -0.30 -2.08 -4.57
N 0.92 -2.34 -4.09
C 1.39 -1.56 -3.10
C 0.59 -0.54 -2.63
C 0.36 0.57 -1.62
H -0.49 0.81 5.43
H -1.59 -0.39 4.75
H -0.73 -0.73 6.26
H 0.34 -1.93 4.35
H 1.44 -0.73 5.04
H 2.58 -0.65 2.98
H 1.45 -1.78 2.24
H 1.90 2.71 0.36
H 1.16 2.41 1.93
H 2.90 2.25 1.74
H 4.12 -0.24 0.44
H 3.08 -1.45 -0.32
H 3.30 0.13 -1.07
H 0.00 -1.05 -0.26
H -1.01 1.68 0.60
H -1.22 0.17 1.47
H -2.38 -0.77 -0.59
H -3.25 0.56 0.15
H -2.34 2.14 -1.42
H -4.41 0.97 -2.09
H -3.44 1.36 -3.51
H -3.46 -0.29 -2.89
H -0.80 1.75 -3.08
H -0.64 -2.73 -5.36
H 2.38 -1.80 -2.73
H 1.08 1.39 -1.65

Rotational constants (GHz): 0.485, 0.188, 0.159

CCOC[Si](C)(C)[C@H]1CC[C@@H](C)[C@H]2c3ncncc3[C@H]21, C16H26N2OSi:

46
C16H26N2OSi
C 4.17 1.79 2.18
C 3.48 0.71 1.36
O 2.11 0.99 1.14
C 1.28 0.79 2.28
Si -0.51 1.02 1.73
C -0.64 2.68 0.88
C -1.60 1.00 3.26
C -1.03 -0.40 0.60
C -2.21 0.01 -0.29
C -2.68 -1.09 -1.28
C -1.88 -2.39 -1.21
C -2.29 -3.33 -2.33
C -0.39 -2.10 -1.27
C 0.12 -1.16 -2.34
N 0.21 -1.10 -3.66
C 0.82 0.04 -4.05
N 1.33 1.01 -3.29
C 1.22 0.90 -1.96
C 0.58 -0.21 -1.44
C 0.11 -0.99 -0.23
H 5.23 1.55 2.28
H 4.07 2.75 1.69
H 3.75 1.86 3.18
H 3.93 0.64 0.37
H 3.57 -0.26 1.85
H 1.44 -0.22 2.69
H 1.53 1.50 3.08
H -1.68 2.92 0.64
H -0.26 3.46 1.54
H -0.07 2.70 -0.04
H -1.49 0.07 3.81
H -1.35 1.82 3.93
H -2.65 1.10 2.98
H -1.36 -1.20 1.28
H -3.04 0.32 0.34
H -1.92 0.89 -0.87
H -2.63 -0.71 -2.30
H -3.73 -1.33 -1.09
H -2.07 -2.87 -0.25
H -3.36 -3.53 -2.30
H -1.77 -4.28 -2.26
H -2.05 -2.89 -3.30
H 0.19 -3.02 -1.21
H 0.93 0.17 -5.12
H 1.66 1.69 -1.36
H 0.92 -1.34 0.40

Rotational constants (GHz): 0.422, 0.251, 0.192

CC(=O)C[C@H](Br)CCCF, C7H12BrFO:

22
C7H12BrFO
C 2.30 1.63 2.18
C 1.58 0.53 1.46
O 1.02 -0.37 2.06
C 1.61 0.59 -0.05
C 0.73 -0.46 -0.71
Br 1.22 -0.56 -2.60
C -0.75 -0.16 -0.57
C -1.65 -1.28 -1.07
C -3.11 -0.97 -0.85
F -3.47 0.15 -1.60
H 3.34 1.68 1.84
H 2.27 1.46 3.25
H 1.84 2.59 1.95
H 2.65 0.46 -0.35
H 1.32 1.59 -0.38
H 0.97 -1.44 -0.31
H -0.98 0.77 -1.10
H -0.94 0.00 0.49
H -1.47 -1.47 -2.13
H -1.42 -2.20 -0.53
H -3.74 -1.80 -1.18
H -3.32 -0.75 0.19

Rotational constants (GHz): 0.820, 0.580, 0.373

CC(=O)N[C@H]1CN(C(F)(F)F)CN1, C6H10F3N3O:

23
C6H10F3N3O
C 0.91 -0.44 -3.10
C 0.97 0.51 -1.93
O 1.84 1.36 -1.81
N -0.05 0.41 -1.03
C -0.07 1.28 0.14
C -1.24 0.92 1.03
N -0.70 -0.15 1.89
C -1.34 -1.37 1.80
F -2.63 -1.27 2.13
F -0.76 -2.27 2.59
F -1.34 -1.93 0.54
C 0.77 -0.20 1.71
N 1.03 1.08 1.06
H 0.48 0.08 -3.95
H 0.31 -1.32 -2.89
H 1.93 -0.74 -3.36
H -0.66 -0.39 -1.07
H -0.07 2.31 -0.20
H -1.53 1.77 1.64
H -2.11 0.58 0.47
H 1.05 -1.07 1.10
H 1.27 -0.25 2.67
H 1.92 1.11 0.58

Rotational constants (GHz): 1.512, 0.498, 0.450